**Conformers (computed, isolated molecules, atoms numbered as in the SMILES, hydrogens last, from a machine-learned potential, ±0.1 kcal/mol)**

C=C[C@@H](NC(C)=O)S/C=C/N:

conformer: shape | energy above the lowest (kcal/mol)
1: C1-C2-C3-N4 7°; C2-C3-N4-C5 -141°; C3-N4-C5-C6 -166°; C2-C3-S8-C9 176°; C3-S8-C9-C10 109° | 0.00
2: C1-C2-C3-N4 7°; C2-C3-N4-C5 -143°; C3-N4-C5-C6 -169°; C2-C3-S8-C9 179°; C3-S8-C9-C10 105° | 0.12
3: C1-C2-C3-N4 121°; C2-C3-N4-C5 -142°; C3-N4-C5-C6 -169°; C2-C3-S8-C9 -66°; C3-S8-C9-C10 -100° | 2.32
4: C1-C2-C3-N4 123°; C2-C3-N4-C5 -168°; C3-N4-C5-C6 25°; C2-C3-S8-C9 -66°; C3-S8-C9-C10 -86° | 3.05
5: C1-C2-C3-N4 120°; C2-C3-N4-C5 -140°; C3-N4-C5-C6 -175°; C2-C3-S8-C9 -68°; C3-S8-C9-C10 101° | 3.19

C=C[C@@H](NC(C)=O)S/C=C\N:

1: C1-C2-C3-N4 9°; C2-C3-N4-C5 -159°; C3-N4-C5-C6 -172°; C2-C3-S8-C9 83°; C3-S8-C9-C10 73°; hydrogen bond N11-H···O7 2.04 Å | 0.00
2: C1-C2-C3-N4 1°; C2-C3-N4-C5 -147°; C3-N4-C5-C6 -171°; C2-C3-S8-C9 -70°; C3-S8-C9-C10 -96° | 0.41
3: C1-C2-C3-N4 5°; C2-C3-N4-C5 -139°; C3-N4-C5-C6 -165°; C2-C3-S8-C9 -178°; C3-S8-C9-C10 99° | 0.87
4: C1-C2-C3-N4 0°; C2-C3-N4-C5 -140°; C3-N4-C5-C6 -169°; C2-C3-S8-C9 -70°; C3-S8-C9-C10 -108° | 1.41
5: C1-C2-C3-N4 134°; C2-C3-N4-C5 -144°; C3-N4-C5-C6 -169°; C2-C3-S8-C9 -163°; C3-S8-C9-C10 93° | 1.67

O=S(=O)(N[C@@H]1CCCS1)[C@H]1CCCN1:

1: O1-S2-N4-C5 -137°; S2-N4-C5-C6 -83°; O1-S2-C10-C11 -40° | 0.00
2: O1-S2-N4-C5 46°; S2-N4-C5-C6 -148°; O1-S2-C10-C11 -31° | 0.03
3: O1-S2-N4-C5 2°; S2-N4-C5-C6 -77°; O1-S2-C10-C11 -42° | 0.15
4: O1-S2-N4-C5 44°; S2-N4-C5-C6 -102°; O1-S2-C10-C11 73° | 0.42
5: O1-S2-N4-C5 150°; S2-N4-C5-C6 -81°; O1-S2-C10-C11 -60° | 0.48

O=C(N[C@@H]1CCCNC1)[C@@H](CO)c1cccc(Cl)c1:

1: O1-C2-N3-C4 -1°; C2-N3-C4-C5 -158°; O1-C2-C10-C11 10°; C2-C10-C11-O12 -62°; C10-C11-O12-H34 63°; N3 on C4 equatorial; hydrogen bond O12-H···O1 2.02 Å | 0.00
2: O1-C2-N3-C4 -7°; C2-N3-C4-C5 -77°; O1-C2-C10-C11 11°; C2-C10-C11-O12 -63°; C10-C11-O12-H34 62°; N3 on C4 axial; hydrogen bond O12-H···O1 2.01 Å | 0.15
3: O1-C2-N3-C4 -4°; C2-N3-C4-C5 -156°; O1-C2-C10-C11 26°; C2-C10-C11-O12 52°; C10-C11-O12-H34 -71°; N3 on C4 axial; hydrogen bond O12-H···O1 2.18 Å | 0.99
4: O1-C2-N3-C4 4°; C2-N3-C4-C5 -158°; O1-C2-C10-C11 152°; C2-C10-C11-O12 67°; C10-C11-O12-H34 63°; N3 on C4 equatorial; hydrogen bond N3-H···O12 2.02 Å | 2.10
5: O1-C2-N3-C4 -6°; C2-N3-C4-C5 -159°; O1-C2-C10-C11 -41°; C2-C10-C11-O12 -176°; C10-C11-O12-H34 -66°; N3 on C4 axial | 3.41

O=C(N[C@@H]1CCCNC1)[C@H](CO)c1cccc(Cl)c1:

1: O1-C2-N3-C4 5°; C2-N3-C4-C5 -157°; O1-C2-C10-C11 -4°; C2-C10-C11-O12 62°; C10-C11-O12-H34 -64°; N3 on C4 equatorial; hydrogen bond O12-H···O1 2.05 Å | 0.00
2: O1-C2-N3-C4 6°; C2-N3-C4-C5 -83°; O1-C2-C10-C11 15°; C2-C10-C11-O12 -62°; C10-C11-O12-H34 62°; N3 on C4 equatorial; hydrogen bond O12-H···O1 2.01 Å | 2.08
3: O1-C2-N3-C4 1°; C2-N3-C4-C5 -161°; O1-C2-C10-C11 -150°; C2-C10-C11-O12 -68°; C10-C11-O12-H34 -62°; N3 on C4 equatorial; hydrogen bond N3-H···O12 2.02 Å | 2.60
4: O1-C2-N3-C4 2°; C2-N3-C4-C5 -156°; O1-C2-C10-C11 -148°; C2-C10-C11-O12 -68°; C10-C11-O12-H34 -63°; N3 on C4 equatorial; hydrogen bond N3-H···O12 2.01 Å | 2.72
5: O1-C2-N3-C4 7°; C2-N3-C4-C5 -166°; O1-C2-C10-C11 26°; C2-C10-C11-O12 176°; C10-C11-O12-H34 67°; N3 on C4 equatorial | 2.84

C=C(CO/C=C/C(C)=O)B(O)O:

1: C1-C2-C3-O4 133°; C2-C3-O4-C5 180°; C3-O4-C5-C6 0°; C5-C6-C7-C8 179°; C1-C2-B10-O11 -164° | 0.00
2: C1-C2-C3-O4 -4°; C2-C3-O4-C5 -81°; C3-O4-C5-C6 4°; C5-C6-C7-C8 0°; C1-C2-B10-O11 178° | 4.02
3: C1-C2-C3-O4 2°; C2-C3-O4-C5 82°; C3-O4-C5-C6 -5°; C5-C6-C7-C8 178°; C1-C2-B10-O11 -179° | 4.08
4: C1-C2-C3-O4 116°; C2-C3-O4-C5 178°; C3-O4-C5-C6 1°; C5-C6-C7-C8 1°; C1-C2-B10-O11 166° | 4.24
5: C1-C2-C3-O4 110°; C2-C3-O4-C5 104°; C3-O4-C5-C6 -177°; C5-C6-C7-C8 179°; C1-C2-B10-O11 169° | 5.40